Calculated deprotonation enthalpies (gas phase, 298.15 K, ±0.6 kcal/mol)

**C=Cc1ccc2cccc(S(C)(=O)=O)c2c1**

ion formed: atom | deprotonation enthalpy (kcal/mol)
C=Cc1ccc2cccc(S([CH2-])(=O)=O)c2c1: C | 360.3

**C=Cc1ccc2cccc(S)c2c1**

C=Cc1ccc2cccc([S-])c2c1: S | 333.3